Acidities, computed (gas phase, 298.15 K, from a machine-learned potential, ±0.6 kcal/mol)

C=CC(OC=CC(C)=O)N(C)C:

ion formed	atom	deprotonation enthalpy (kcal/mol)
C=CC(OC=CC([CH2-])=O)N(C)C	C	365.6

C=CC(OC=CC(C)=O)OC(F)(F)F:

ion formed	atom	deprotonation enthalpy (kcal/mol)
C=CC(OC=CC([CH2-])=O)OC(F)(F)F	C	361.4

C=CC(OC=CC(C)=O)SC:

ion formed	atom	deprotonation enthalpy (kcal/mol)
C=CC(OC=CC([CH2-])=O)SC	C	364.0

C=CC(OC=CC(C)=O)c1ccc([N+](=O)[O-])cc1:

ion formed	atom	deprotonation enthalpy (kcal/mol)
C=CC(OC=CC([CH2-])=O)c1ccc([N+](=O)[O-])cc1	C	359.9